# Proton affinities, computed (isolated molecules, 298.15 K, ±0.5 kcal/mol)

## CC(CC=O)CC(N)=O

| ion formed | atom | proton affinity (kcal/mol) |
| --- | --- | --- |
| CC(CC=O)CC(N)=[OH+] | O | 222.5 |

## CC(CCN)CC(=O)O

| ion formed | atom | proton affinity (kcal/mol) |
| --- | --- | --- |
| CC(CC[NH3+])CC(=O)O | N | 232.2 |